## Conformers (computed, isolated molecules, atoms numbered as in the SMILES, hydrogens last, ±0.4 kJ/mol)

### NN[C@@]1(S(N)(=O)=O)[C@H]2CCC[C@@H]2CN1/C=N/O

| conformer | shape | relative energy (kJ/mol) |
| --- | --- | --- |
| 1 | H18-N1-N2-C3 -112°; N1-N2-C3-S4 -47°; N2-C3-S4-N5 -36°; C3-S4-N5-H21 -54°; C13-N14-C15-N16 -180°; hydrogen bond N1-H···O7 2.10 Å; hydrogen bond N5-H···N16 2.05 Å | 0.0 |
| 2 | H18-N1-N2-C3 156°; N1-N2-C3-S4 179°; N2-C3-S4-N5 -166°; C3-S4-N5-H21 -134°; C13-N14-C15-N16 -2° | 5.1 |
| 3 | H18-N1-N2-C3 -84°; N1-N2-C3-S4 178°; N2-C3-S4-N5 71°; C3-S4-N5-H21 -96°; C13-N14-C15-N16 2° | 5.6 |
| 4 | H18-N1-N2-C3 -39°; N1-N2-C3-S4 79°; N2-C3-S4-N5 -56°; C3-S4-N5-H21 -119°; C13-N14-C15-N16 3° | 6.9 |
| 5 | H18-N1-N2-C3 155°; N1-N2-C3-S4 177°; N2-C3-S4-N5 -36°; C3-S4-N5-H21 -84°; C13-N14-C15-N16 -178° | 7.1 |

### NN[C@@]1(S(N)(=O)=O)[C@H]2CCC[C@@H]2CN1/C=N\O

| conformer | shape | relative energy (kJ/mol) |
| --- | --- | --- |
| 1 | H18-N1-N2-C3 95°; N1-N2-C3-S4 -42°; N2-C3-S4-N5 81°; C3-S4-N5-H21 -50°; C13-N14-C15-N16 154°; hydrogen bond N2-H···O17 1.96 Å | 0.0 |
| 2 | H18-N1-N2-C3 90°; N1-N2-C3-S4 -47°; N2-C3-S4-N5 -155°; C3-S4-N5-H21 90°; C13-N14-C15-N16 -9° | 0.1 |
| 3 | H18-N1-N2-C3 78°; N1-N2-C3-S4 70°; N2-C3-S4-N5 63°; C3-S4-N5-H21 109°; C13-N14-C15-N16 15°; hydrogen bond N1-H···O7 2.18 Å | 1.5 |
| 4 | H18-N1-N2-C3 -5°; N1-N2-C3-S4 -42°; N2-C3-S4-N5 -40°; C3-S4-N5-H21 60°; C13-N14-C15-N16 155°; hydrogen bond N1-H···O6 2.06 Å; hydrogen bond N2-H···O17 1.97 Å | 4.9 |
| 5 | H18-N1-N2-C3 85°; N1-N2-C3-S4 174°; N2-C3-S4-N5 -47°; C3-S4-N5-H21 -114°; C13-N14-C15-N16 -9° | 8.0 |